Enthalpies of isomers (computed, gas phase, 298.15 K, machine-learned potential, ±0.01 eV)

**C8H8N2O**

| isomer | enthalpy above the lowest of these (eV) |
| --- | --- |
| O/N=C\c1cncc2c1CC2 | 0.074 |
| O/N=C/c1cncc2c1CC2 | 0.000 |

**C9H18O2Si**

| isomer | enthalpy above the lowest of these (eV) |
| --- | --- |
| COCCC(=O)/C=C\[Si](C)(C)C | 0.010 |
| COCCC(=O)/C=C/[Si](C)(C)C | 0.000 |

**C10H16O2**

| isomer | enthalpy above the lowest of these (eV) |
| --- | --- |
| C=CO[C@@H](/C=C\C1CCC1)CO | 0.112 |
| C=CO[C@@H](/C=C/C1CCC1)CO | 0.000 |

**C16H21F2N3O**

| isomer | enthalpy above the lowest of these (eV) |
| --- | --- |
| CCO[C@@H](Nc1cccc(C#N)c1)N1CCC[C@H](C(F)F)C1 | 0.008 |
| CCO[C@@H](Nc1cccc(C#N)c1)N1CCC[C@@H](C(F)F)C1 | 0.000 |